Computed geometry and vibrations (gas phase, Å, at the energy minimum)

NC(=O)O[C@]1(F)C[C@H](Cl)C[C@@H]1CN[C@H](O)c1cnn[nH]1, C10H15ClFN5O3

35
C10H15ClFN5O3
C 0.1567 1.3499 0.7572
N 1.4630 -0.0339 -2.9850
H 2.2804 2.2078 3.1387
H -0.4980 1.9978 0.1816
C -0.3538 -0.0858 0.6782
H -1.0300 -3.5917 -0.6034
F 1.8161 2.8157 -0.0365
H -3.5045 -1.0843 0.1416
C -2.4364 -1.2977 0.2297
N -0.7383 -2.9824 -2.5358
H 2.1696 -0.7021 -2.7388
C 1.7620 1.4154 2.6111
H 0.7689 -0.3313 -3.6504
H 0.3013 2.9397 2.2078
N -1.8164 -0.0947 0.7467
N -1.2057 -2.8746 -1.2866
C 1.0246 0.8000 -2.0157
C 2.4886 1.0090 1.3219
H 2.5811 -0.0732 1.2628
H -2.1821 0.7001 0.2364
H -2.2468 -0.1809 -2.6498
H 3.4781 1.4489 1.2277
C -1.8541 -1.1304 -2.3351
H -0.4179 1.4707 2.8663
O 0.0313 1.4794 -2.0575
C -1.9079 -1.7390 -1.1056
H -2.3746 -2.0477 1.9949
C 1.5772 1.4760 0.2001
O 1.8989 0.7616 -0.9579
Cl 1.7258 0.0480 3.7776
N -1.1295 -1.9149 -3.1785
H 0.0405 -0.6790 1.5044
C 0.3447 1.8514 2.1919
H -0.0053 -0.5500 -0.2477
O -2.2074 -2.3781 1.1079

Harmonic vibrations (cm^-1): 24, 34, 46, 58, 70, 79, 102, 116, 128, 173, 192, 213, 228, 260, 288, 301, 315, 340, 366, 386, 414, 448, 473, 489, 508, 515, 533, 606, 611, 643, 648, 680, 724, 740, 765, 767, 790, 808, 849, 854, 872, 917, 944, 965, 966, 988, 997, 1051, 1061, 1070, 1088, 1100, 1120, 1130, 1138, 1143, 1163, 1165, 1204, 1214, 1222, 1245, 1259, 1275, 1283, 1304, 1306, 1319, 1348, 1361, 1372, 1375, 1385, 1391, 1431, 1437, 1466, 1478, 1490, 1504, 1529, 1610, 1641, 1825, 3035, 3039, 3073, 3081, 3089, 3125, 3130, 3137, 3151, 3278, 3522, 3586, 3656, 3715, 3822
Zero-point energy: 724.8 kJ/mol
Entropy at 298.15 K (vibrations below 60 cm^-1 counted as 60): 590.2 J/(mol K)
Rotational constants (GHz): 0.441, 0.244, 0.186

NC(=O)O[C@]1(F)C[C@@H](Cl)C[C@H]1CN[C@H](O)c1cnn[nH]1, C10H15ClFN5O3

35
C10H15ClFN5O3
C -2.7181 -1.3838 1.7420
C -0.7592 -0.0447 1.2396
C 0.7902 1.2512 2.4768
C -2.2948 -1.5685 0.2836
H -1.1086 0.4622 -1.4600
C 1.7240 1.7999 -1.0519
O -0.0371 1.6559 3.2502
C -0.0243 -1.2048 -0.9614
C 1.5879 0.8987 -2.0768
C -1.7599 -0.3384 2.3527
H 0.1301 -1.0409 -4.0836
C 0.3869 0.3614 -2.8003
O 0.5616 0.2386 1.5672
Cl -4.4329 -0.9057 1.8840
H -2.6446 -2.3253 2.2788
N 2.0736 1.6533 2.3802
H -0.1265 1.1793 -3.3114
N -0.5872 -0.2621 -1.9336
N 2.8287 0.3912 -2.2142
H -2.8008 -0.8369 -0.3448
N 3.6891 0.9193 -1.3385
N 3.0149 1.7790 -0.6220
H -2.2690 0.5693 2.6548
H -2.5269 -2.5614 -0.0942
F -1.2424 1.0564 0.5207
H -1.2421 -0.7379 3.2207
H -0.0066 -2.2005 -1.4062
C -0.7979 -1.2797 0.3427
H 2.3168 2.4506 2.9372
H -0.3194 -2.0648 0.9373
H 1.0092 -0.9498 -0.7080
H 2.5868 1.5025 1.5242
H 3.1252 -0.3082 -2.8735
H 0.9811 2.4208 -0.5841
O 0.8924 -0.5762 -3.7283

Harmonic vibrations (cm^-1): 26, 49, 58, 64, 73, 84, 105, 110, 131, 162, 196, 203, 211, 256, 273, 307, 322, 338, 370, 413, 425, 465, 479, 484, 514, 531, 581, 590, 619, 648, 666, 684, 690, 742, 756, 774, 782, 806, 817, 863, 878, 923, 943, 950, 961, 997, 999, 1018, 1067, 1071, 1092, 1096, 1130, 1135, 1138, 1148, 1158, 1190, 1195, 1211, 1226, 1253, 1258, 1267, 1295, 1306, 1317, 1329, 1351, 1358, 1370, 1377, 1388, 1408, 1418, 1436, 1466, 1470, 1502, 1515, 1527, 1613, 1643, 1833, 3022, 3035, 3043, 3069, 3078, 3101, 3111, 3136, 3176, 3272, 3540, 3565, 3655, 3710, 3827
Zero-point energy: 725.1 kJ/mol
Entropy at 298.15 K (vibrations below 60 cm^-1 counted as 60): 589.3 J/(mol K)
Rotational constants (GHz): 0.485, 0.224, 0.166